## Calculated tautomeric equilibria (gas phase, 298.15 K, from a machine-learned potential, ±0.5 kcal/mol)

tautomer A	tautomer B	ΔH (A to B) (kcal/mol)	ΔG (A to B) (kcal/mol)	B at equilibrium (%)
O=CCc1cccc(CCl)c1	OC=Cc1cccc(CCl)c1	5.0	5.7	<1
O=[N+]([O-])Cc1cccc([N+](=O)[O-])c1	O=[N+]([O-])c1cccc(C=[N+]([O-])O)c1	6.5	6.7	<1